Calculated positions (Å) and forces (eV/Å, ±0.009), a distorted molecule. Atoms in the order of the SMILES, hydrogens last

# CC(=O)[C@H]1C[C@H]1/C=C\c1ccc(N)cc1

Energy above the relaxed shape: 2.811 eV

C1: at (0.039, 3.272, -2.261); force (-0.010, -0.001, -0.007)
C2: at (1.005, 2.133, -2.455); force (-0.025, 0.013, 0.014)
O3: at (2.206, 2.304, -2.458); force (0.024, -0.010, -0.004)
C4: at (0.399, 0.783, -2.606); force (0.030, -0.030, -0.005)
C5: at (1.264, -0.348, -3.086); force (-0.009, 0.026, 0.023)
C6: at (0.869, -0.327, -1.647); force (-0.024, -0.016, -0.043)
C7: at (1.872, -0.054, -0.601); force (-0.158, -0.044, 0.053)
C8: at (1.693, -0.238, 0.717); force (0.237, -0.270, 0.461)
C9: at (0.466, -0.655, 1.408); force (-1.881, 3.638, -5.406)
C10: at (-0.814, -0.271, 0.992); force (-0.643, 0.917, -1.231)
C11: at (-1.949, -0.680, 1.678); force (-0.161, 0.106, -0.145)
C12: at (-1.844, -1.487, 2.811); force (-1.564, -0.376, 0.685)
N13: at (-2.981, -1.853, 3.534); force (-0.081, 0.044, -0.185)
C14: at (-0.571, -1.853, 3.253); force (-6.578, -1.482, 2.641)
C15: at (0.265, -1.348, 2.456); force (13.630, -3.693, 4.513)
H16: at (0.584, 4.204, -2.149); force (-0.005, 0.003, 0.002)
H17: at (-0.569, 3.086, -1.374); force (0.007, 0.001, -0.004)
H18: at (-0.641, 3.336, -3.111); force (0.009, -0.004, 0.004)
H19: at (-0.654, 0.762, -2.851); force (-0.008, 0.000, 0.003)
H20: at (0.808, -1.081, -3.732); force (0.006, -0.004, -0.001)
H21: at (2.285, -0.073, -3.311); force (-0.010, -0.002, 0.002)
H22: at (0.073, -1.000, -1.360); force (0.008, 0.005, -0.002)
H23: at (2.837, 0.296, -0.942); force (-0.003, 0.017, 0.037)
H24: at (2.554, -0.080, 1.357); force (-0.035, -0.034, 0.055)
H25: at (-0.925, 0.380, 0.137); force (-0.201, 0.081, -0.092)
H26: at (-2.927, -0.356, 1.343); force (0.035, -0.012, 0.011)
H27: at (-2.871, -2.687, 4.086); force (0.003, 0.019, -0.006)
H28: at (-3.826, -1.887, 2.988); force (-0.045, 0.014, 0.044)
H29: at (-0.468, -2.459, 4.144); force (0.507, 0.165, -0.258)
H30: at (1.535, -1.727, 2.927); force (-3.058, 0.932, -1.159)

Bond to hydrogen, length, relaxed length, force on H away from its neighbour:
C1–H16 1.085 1.085 0.000
C1–H17 1.091 1.091 -0.007
C1–H18 1.090 1.090 -0.009
C4–H19 1.081 1.081 0.007
C5–H20 1.078 1.078 0.001
C5–H21 1.081 1.081 -0.010
C6–H22 1.081 1.081 -0.010
C7–H23 1.082 1.082 -0.009
C8–H24 1.084 1.084 0.000
C10–H25 1.080 1.080 0.142
C11–H26 1.083 1.083 -0.039
N13–H27 1.006 1.006 -0.019
N13–H28 1.007 1.007 0.013
C14–H29 1.082 1.082 -0.256
C15–H30 1.407 1.083 -3.400